## Calculated bonds broken and formed (gas phase, 298.15 K, bond dissociation enthalpies in kJ/mol, from a machine-learned potential, ±1.8 kJ/mol)

c1ccc(CCNc2ccccc2)cc1 + BrBr -> Brc1cccc(NCCc2ccccc2)c1 + Br
Broken: C-H in c1ccc(CCNc2ccccc2)cc1 469.6, Br-Br in BrBr 192.5
Formed: C-Br in Brc1cccc(NCCc2ccccc2)c1 344.2, H-Br in Br 364.7
ΔH = 662.1 - 708.9 = -46.8 kJ/mol

C[SiH3] + O -> C[SiH2]O + [H][H]
Broken: Si-H in C[SiH3] 387.9, O-H in O 496.4
Formed: Si-O in C[SiH2]O 532.5, H-H in [H][H] 435.4
ΔH = 884.3 - 967.9 = -83.6 kJ/mol

CC(Cl)=C=O + N -> NCC(Cl)=C=O + [H][H]
Broken: C-H in CC(Cl)=C=O 378.8, N-H in N 448.6
Formed: C-N in NCC(Cl)=C=O 316.7, H-H in [H][H] 435.4
ΔH = 827.4 - 752.1 = 75.3 kJ/mol